Conformers (calculated, isolated molecules, atoms numbered as in the SMILES, hydrogens last, machine-learned potential, ±0.1 kcal/mol):

**CC(=O)O[C@@H](CC(C)(C)C)OC(F)(F)F**

{"conformer": "1", "shape": "C1-C2-O4-C5 175°; C2-O4-C5-C6 129°; O4-C5-C6-C7 -75°; C5-C6-C7-C8 -56°; O4-C5-O11-C12 86°", "energy_above_the_lowest_kcal_per_mol": 0.00}
{"conformer": "2", "shape": "C1-C2-O4-C5 177°; C2-O4-C5-C6 93°; O4-C5-C6-C7 -169°; C5-C6-C7-C8 -65°; O4-C5-O11-C12 90°", "energy_above_the_lowest_kcal_per_mol": 0.32}
{"conformer": "3", "shape": "C1-C2-O4-C5 177°; C2-O4-C5-C6 146°; O4-C5-C6-C7 -81°; C5-C6-C7-C8 -65°; O4-C5-O11-C12 137°", "energy_above_the_lowest_kcal_per_mol": 1.13}
{"conformer": "4", "shape": "C1-C2-O4-C5 179°; C2-O4-C5-C6 85°; O4-C5-C6-C7 54°; C5-C6-C7-C8 -66°; O4-C5-O11-C12 91°", "energy_above_the_lowest_kcal_per_mol": 2.18}
{"conformer": "5", "shape": "C1-C2-O4-C5 177°; C2-O4-C5-C6 149°; O4-C5-C6-C7 -75°; C5-C6-C7-C8 -175°; O4-C5-O11-C12 -76°", "energy_above_the_lowest_kcal_per_mol": 2.67}

**CSCOC[C@@H]1CO1**

{"conformer": "1", "shape": "C1-S2-C3-O4 60°; S2-C3-O4-C5 69°; C3-O4-C5-C6 -174°; O4-C5-C6-C7 152°", "energy_above_the_lowest_kcal_per_mol": 0.00}
{"conformer": "2", "shape": "C1-S2-C3-O4 -65°; S2-C3-O4-C5 -71°; C3-O4-C5-C6 -178°; O4-C5-C6-C7 152°", "energy_above_the_lowest_kcal_per_mol": 0.26}
{"conformer": "3", "shape": "C1-S2-C3-O4 66°; S2-C3-O4-C5 73°; C3-O4-C5-C6 -174°; O4-C5-C6-C7 -94°", "energy_above_the_lowest_kcal_per_mol": 0.47}
{"conformer": "4", "shape": "C1-S2-C3-O4 64°; S2-C3-O4-C5 72°; C3-O4-C5-C6 83°; O4-C5-C6-C7 150°", "energy_above_the_lowest_kcal_per_mol": 1.49}

**O/C(=C\Br)Cc1ccccc1**

{"conformer": "1", "shape": "H12-O1-C2-C3 0°; O1-C2-C5-C6 180°; C2-C5-C6-C7 90°", "energy_above_the_lowest_kcal_per_mol": 0.00}
{"conformer": "2", "shape": "H12-O1-C2-C3 2°; O1-C2-C5-C6 66°; C2-C5-C6-C7 85°", "energy_above_the_lowest_kcal_per_mol": 0.70}
{"conformer": "3", "shape": "H12-O1-C2-C3 2°; O1-C2-C5-C6 66°; C2-C5-C6-C7 -100°", "energy_above_the_lowest_kcal_per_mol": 0.70}
{"conformer": "4", "shape": "H12-O1-C2-C3 2°; O1-C2-C5-C6 67°; C2-C5-C6-C7 98°", "energy_above_the_lowest_kcal_per_mol": 0.75}